**Conformers (computed, gas phase, atoms numbered as in the SMILES, hydrogens last, ±0.4 kJ/mol)**

CC(=O)N[C@]1(O[C@@H](C)CN)CO[C@H](Cl)[C@]1(Cl)OC(=O)c1nnon1

| conformer | shape | energy above the lowest (kJ/mol) |
| --- | --- | --- |
| 1 | C1-C2-N4-C5 -180°; C2-N4-C5-O6 68°; N4-C5-O6-C7 53°; C5-O6-C7-C8 148°; O6-C7-C9-N10 -49° | 0.0 |
| 2 | C1-C2-N4-C5 180°; C2-N4-C5-O6 89°; N4-C5-O6-C7 -66°; C5-O6-C7-C8 107°; O6-C7-C9-N10 -58° | 7.6 |
| 3 | C1-C2-N4-C5 -167°; C2-N4-C5-O6 71°; N4-C5-O6-C7 -145°; C5-O6-C7-C8 92°; O6-C7-C9-N10 179° | 13.8 |
| 4 | C1-C2-N4-C5 -167°; C2-N4-C5-O6 71°; N4-C5-O6-C7 -145°; C5-O6-C7-C8 93°; O6-C7-C9-N10 171° | 14.8 |
| 5 | C1-C2-N4-C5 -174°; C2-N4-C5-O6 -55°; N4-C5-O6-C7 -67°; C5-O6-C7-C8 103°; O6-C7-C9-N10 58° | 22.4 |

CC(=O)N[C@]1(OC(F)(F)F)C[C@H](C(N)=O)[C@H]1[N+](=O)[O-]

| conformer | shape | energy above the lowest (kJ/mol) |
| --- | --- | --- |
| 1 | C1-C2-N4-C5 -170°; C2-N4-C5-O6 95°; N4-C5-O6-C7 -62°; C5-O6-C7-F8 66°; C11-C12-C13-N14 173° | 0.0 |
| 2 | C1-C2-N4-C5 -174°; C2-N4-C5-O6 106°; N4-C5-O6-C7 -84°; C5-O6-C7-F8 41°; C11-C12-C13-N14 117° | 0.6 |
| 3 | C1-C2-N4-C5 176°; C2-N4-C5-O6 -171°; N4-C5-O6-C7 -55°; C5-O6-C7-F8 82°; C11-C12-C13-N14 -171°; hydrogen bond N14-H···O19 2.30 Å | 3.6 |
| 4 | C1-C2-N4-C5 -172°; C2-N4-C5-O6 79°; N4-C5-O6-C7 29°; C5-O6-C7-F8 -75°; C11-C12-C13-N14 116° | 4.5 |

CC(=O)N[C@]1(OC(F)(F)F)C[C@@H](C(N)=O)[C@@H]1[N+](=O)[O-]

| conformer | shape | energy above the lowest (kJ/mol) |
| --- | --- | --- |
| 1 | C1-C2-N4-C5 -167°; C2-N4-C5-O6 91°; N4-C5-O6-C7 -67°; C5-O6-C7-F8 -171°; C11-C12-C13-N14 -178°; hydrogen bond N4-H···O19 2.20 Å | 0.0 |
| 2 | C1-C2-N4-C5 -166°; C2-N4-C5-O6 65°; N4-C5-O6-C7 66°; C5-O6-C7-F8 -180°; C11-C12-C13-N14 -112°; hydrogen bond N4-H···O19 2.11 Å | 0.1 |
| 3 | C1-C2-N4-C5 -165°; C2-N4-C5-O6 71°; N4-C5-O6-C7 -153°; C5-O6-C7-F8 -173°; C11-C12-C13-N14 -180°; hydrogen bond N4-H···O19 2.17 Å; hydrogen bond N14-H···O18 2.29 Å | 3.1 |
| 4 | C1-C2-N4-C5 172°; C2-N4-C5-O6 157°; N4-C5-O6-C7 -60°; C5-O6-C7-F8 -37°; C11-C12-C13-N14 -112° | 5.1 |
| 5 | C1-C2-N4-C5 170°; C2-N4-C5-O6 -180°; N4-C5-O6-C7 69°; C5-O6-C7-F8 174°; C11-C12-C13-N14 176° | 7.3 |